## Proton affinities (computed, isolated molecules, 298.15 K, ±0.02 eV)

### CS(=O)(=O)CCCCCC(F)(F)F

ion formed	atom	proton affinity (eV)
CS(=O)(=[OH+])CCCCCC(F)(F)F	O	8.636

### CP(C)C1CC1C(F)(F)F

ion formed	atom	proton affinity (eV)
C[PH+](C)C1CC1C(F)(F)F	P	9.680

### O=C(CCCl)C(O)S

ion formed	atom	proton affinity (eV)
OC(S)C(=[OH+])CCCl	O	8.464
O=C(CCCl)C([OH2+])S	O	8.186
O=C(CCCl)C(O)[SH2+]	S	8.071

### CSc1cccc([N+](=O)[O-])n1

ion formed	atom	proton affinity (eV)
CSc1cccc([N+](=O)[O-])[nH+]1	N	9.190
C[SH+]c1cccc([N+](=O)[O-])n1	S	8.196

### CN(C)CC(=O)Nc1cccc(C(N)=O)c1

ion formed	atom	proton affinity (eV)
C[NH+](C)CC(=O)Nc1cccc(C(N)=O)c1	N	9.890
CN(C)CC(=O)Nc1cccc(C(N)=[OH+])c1	O	9.510

### C#CCNC(=O)NCC(=O)O

ion formed	atom	proton affinity (eV)
C#CCNC(=[OH+])NCC(=O)O	O	9.521

### C=CC1CC1COC

ion formed	atom	proton affinity (eV)
C=CC1CC1C[OH+]C	O	8.775

### CC(C)(C)c1ccc(C(=O)O)o1

ion formed	atom	proton affinity (eV)
CC(C)(C)c1ccc(C(O)=[OH+])o1	O	8.911

### O=C(CCO)c1cccc(Cc2ccccc2)c1

ion formed	atom	proton affinity (eV)
OCCC(=[OH+])c1cccc(Cc2ccccc2)c1	O	9.386